Conformers, calculated (gas phase, atoms numbered as in the SMILES, hydrogens last, from a machine-learned potential, ±0.1 kcal/mol)

**CP(C)C=C=CCO**

conformer,shape,energy above the lowest (kcal/mol)
1,C1-P2-C4-C5 -117°; C5-C6-C7-O8 -118°; C6-C7-O8-H19 55°,0.00
2,C1-P2-C4-C5 -114°; C5-C6-C7-O8 -119°; C6-C7-O8-H19 58°,0.08
3,C1-P2-C4-C5 11°; C5-C6-C7-O8 -119°; C6-C7-O8-H19 -172°,1.20
4,C1-P2-C4-C5 12°; C5-C6-C7-O8 122°; C6-C7-O8-H19 173°,1.52

**CP(C)C=C=CCc1ccc(C(F)(F)F)cc1**

conformer,shape,energy above the lowest (kcal/mol)
1,C1-P2-C4-C5 -8°; C5-C6-C7-C8 -7°; C6-C7-C8-C9 -99°; C10-C11-C12-F13 -150°,0.00
2,C1-P2-C4-C5 119°; C5-C6-C7-C8 -90°; C6-C7-C8-C9 -80°; C10-C11-C12-F13 55°,1.54
3,C1-P2-C4-C5 115°; C5-C6-C7-C8 -121°; C6-C7-C8-C9 66°; C10-C11-C12-F13 -15°,1.80

**CP(C)CC=C=CC(F)F**

conformer,shape,energy above the lowest (kcal/mol)
1,C1-P2-C4-C5 73°; P2-C4-C5-C6 -113°; C6-C7-C8-F9 123°,0.00
2,C1-P2-C4-C5 73°; P2-C4-C5-C6 -111°; C6-C7-C8-F9 -123°,0.08
3,C1-P2-C4-C5 55°; P2-C4-C5-C6 -103°; C6-C7-C8-F9 121°,0.29
4,C1-P2-C4-C5 -169°; P2-C4-C5-C6 -108°; C6-C7-C8-F9 -122°,1.07

**CP(C)CC=C=CC1CCC1**

conformer,shape,energy above the lowest (kcal/mol)
1,C1-P2-C4-C5 175°; P2-C4-C5-C6 -109°; C6-C7-C8-C9 127°,0.00
2,C1-P2-C4-C5 175°; P2-C4-C5-C6 -111°; C6-C7-C8-C9 1°,0.00
3,C1-P2-C4-C5 -81°; P2-C4-C5-C6 104°; C6-C7-C8-C9 -22°,0.70
4,C1-P2-C4-C5 -67°; P2-C4-C5-C6 -102°; C6-C7-C8-C9 4°,1.01
5,C1-P2-C4-C5 -68°; P2-C4-C5-C6 -107°; C6-C7-C8-C9 -131°,2.17

**CP(C)CC=C=CO**

conformer,shape,energy above the lowest (kcal/mol)
1,C1-P2-C4-C5 175°; P2-C4-C5-C6 -112°; C6-C7-O8-H19 -1°,0.00
2,C1-P2-C4-C5 73°; P2-C4-C5-C6 -111°; C6-C7-O8-H19 0°,0.10
3,C1-P2-C4-C5 -47°; P2-C4-C5-C6 -101°; C6-C7-O8-H19 0°,0.18
4,C1-P2-C4-C5 -47°; P2-C4-C5-C6 -100°; C6-C7-O8-H19 -2°,0.22
5,C1-P2-C4-C5 -170°; P2-C4-C5-C6 -109°; C6-C7-O8-H19 0°,1.06

**CP(C)CC=C=COC(F)(F)F**

conformer,shape,energy above the lowest (kcal/mol)
1,C1-P2-C4-C5 175°; P2-C4-C5-C6 -109°; C6-C7-O8-C9 -177°; C7-O8-C9-F10 -60°,0.00
2,C1-P2-C4-C5 -43°; P2-C4-C5-C6 -97°; C6-C7-O8-C9 174°; C7-O8-C9-F10 -180°,0.07
3,C1-P2-C4-C5 75°; P2-C4-C5-C6 -114°; C6-C7-O8-C9 2°; C7-O8-C9-F10 -61°,0.11
4,C1-P2-C4-C5 55°; P2-C4-C5-C6 -102°; C6-C7-O8-C9 2°; C7-O8-C9-F10 179°,0.26
5,C1-P2-C4-C5 176°; P2-C4-C5-C6 -113°; C6-C7-O8-C9 176°; C7-O8-C9-F10 -179°,0.28